Calculated effects of one substituent (gas phase, 298.15 K, ±2 kJ/mol)

**Bond dissociation enthalpy**

| substituent | molecule | product | bond dissociation enthalpy (kJ/mol) |
| --- | --- | --- | --- |
| benzyl | CS(=O)(=O)CCCCCc1ccccc1 | [CH2]CCS(C)(=O)=O + [CH2]Cc1ccccc1 | 378 |
| phenyl | CS(=O)(=O)CCCCc1ccccc1 | [CH2]CCS(C)(=O)=O + [CH2]c1ccccc1 | 328 |
| mercapto | CS(=O)(=O)CCCCS | [CH2]CCS(C)(=O)=O + [CH2]S | 349 |
| methylsulfonyl | CS(=O)(=O)CCCCS(C)(=O)=O | [CH2]S(C)(=O)=O + [CH2]CCS(C)(=O)=O | 399 |
| sulfooxy | CS(=O)(=O)CCCCOS(=O)(=O)O | [CH2]CCS(C)(=O)=O + [CH2]OS(=O)(=O)O | 415 |
| cyano | CS(=O)(=O)CCCCC#N | [CH2]CCS(C)(=O)=O + [CH2]C#N | 354 |
| peroxycarboxy | CS(=O)(=O)CCCCC(=O)OO | [CH2]CCS(C)(=O)=O + [CH2]C(=O)OO | 365 |
| methoxy | COCCCCS(C)(=O)=O | [CH2]OC + [CH2]CCS(C)(=O)=O | 365 |
| chloro | CS(=O)(=O)CCCCCl | [CH2]CCS(C)(=O)=O + [CH2]Cl | 376 |
| amino | CS(=O)(=O)CCCCN | [CH2]CCS(C)(=O)=O + [CH2]N | 347 |
| nitro | CS(=O)(=O)CCCC[N+](=O)[O-] | [CH2]CCS(C)(=O)=O + [CH2][N+](=O)[O-] | 387 |
| acetyl | CC(=O)CCCCS(C)(=O)=O | [CH2]C(C)=O + [CH2]CCS(C)(=O)=O | 360 |

| substituent | molecule | product | bond dissociation enthalpy (kJ/mol) |
| --- | --- | --- | --- |
| ethyl | CCCC(O)CCC | CCC[C](O)CCC + [H] | 395 |
| methylthio | CCCC(O)CSC | CCC[C](O)CSC + [H] | 388 |
| vinyl | C=CCC(O)CCC | C=CC[C](O)CCC + [H] | 394 |
| bromo | CCCC(O)CBr | CCC[C](O)CBr + [H] | 377 |
| acetamido | CCCC(O)CNC(C)=O | CCC[C](O)CNC(C)=O + [H] | 386 |
| methoxy | CCCC(O)COC | CCC[C](O)COC + [H] | 395 |
| ethynyl | C#CCC(O)CCC | C#CC[C](O)CCC + [H] | 397 |
| aminomethyl | CCCC(O)CCN | CCC[C](O)CCN + [H] | 387 |
| fluoro | CCCC(O)CF | CCC[C](O)CF + [H] | 397 |
| amino | CCCC(O)CN | CCC[C](O)CN + [H] | 390 |
| nitro | CCCC(O)C[N+](=O)[O-] | CCC[C](O)C[N+](=O)[O-] + [H] | 393 |
| mercapto | CCCC(O)CS | CCC[C](O)CS + [H] | 390 |

**Hydrolysis of the C(=O)-N bond with O**

| substituent | molecule | product | reaction enthalpy (kJ/mol) |
| --- | --- | --- | --- |
| chloro | O=C(CCl)NCO | NCO + O=C(O)CCl | 39 |
| aminomethyl | NCCC(=O)NCO | NCCC(=O)O + NCO | 29 |
| carboxy | O=C(O)CC(=O)NCO | NCO + O=C(O)CC(=O)O | 37 |
| bromo | O=C(CBr)NCO | NCO + O=C(O)CBr | 39 |
| hydroxy | O=C(CO)NCO | NCO + O=C(O)CO | 27 |
| acetoxy | CC(=O)OCC(=O)NCO | CC(=O)OCC(=O)O + NCO | 29 |
| H | CC(=O)NCO | CC(=O)O + NCO | 23 |
| phenyl | O=C(Cc1ccccc1)NCO | NCO + O=C(O)Cc1ccccc1 | 33 |
| cyclopropyl | O=C(CC1CC1)NCO | NCO + O=C(O)CC1CC1 | 27 |
| ethyl | CCCC(=O)NCO | CCCC(=O)O + NCO | 24 |
| trifluoromethyl | O=C(CC(F)(F)F)NCO | NCO + O=C(O)CC(F)(F)F | 30 |
| hydroxymethyl | O=C(CCO)NCO | NCO + O=C(O)CCO | 21 |